## Computed conformers (isolated molecules, atoms numbered as in the SMILES, hydrogens last, from a machine-learned potential, ±0.1 kcal/mol)

### C[C@H](c1[nH]nnc1COc1cccnc1)C1CCCCC1

conformer	shape	relative energy (kcal/mol)
1	C1-C2-C3-N4 -53°; N6-C7-C8-O9 -120°; C7-C8-O9-C10 69°; C8-O9-C10-C11 2°; C1-C2-C16-C17 64°; C2 on C16 equatorial	0.00
2	C1-C2-C3-N4 -67°; N6-C7-C8-O9 -130°; C7-C8-O9-C10 71°; C8-O9-C10-C11 178°; C1-C2-C16-C17 -57°; C2 on C16 equatorial	1.01
3	C1-C2-C3-N4 -41°; N6-C7-C8-O9 139°; C7-C8-O9-C10 -65°; C8-O9-C10-C11 173°; C1-C2-C16-C17 66°; C2 on C16 equatorial	1.61
4	C1-C2-C3-N4 -64°; N6-C7-C8-O9 -119°; C7-C8-O9-C10 -178°; C8-O9-C10-C11 -5°; C1-C2-C16-C17 179°; C2 on C16 equatorial	2.23
5	C1-C2-C3-N4 -52°; N6-C7-C8-O9 -107°; C7-C8-O9-C10 -174°; C8-O9-C10-C11 -8°; C1-C2-C16-C17 67°; C2 on C16 equatorial	2.39

### C[C@H](c1[nH]nnc1[N+](=O)[O-])[C@H]1CC[C@H]2CO[C@H]2C1

conformer	shape	relative energy (kcal/mol)
1	C1-C2-C3-N4 -114°; N6-C7-N8-O9 -168°; C1-C2-C11-C12 50°; hydrogen bond N4-H···O16 1.77 Å	0.00
2	C1-C2-C3-N4 -21°; N6-C7-N8-O9 -2°; C1-C2-C11-C12 -69°	3.70
3	C1-C2-C3-N4 -65°; N6-C7-N8-O9 -3°; C1-C2-C11-C12 175°	3.95

### C[C@H](c1[nH]nnc1[N+](=O)[O-])[C@H]1CC[C@@H]2CO[C@H]2C1

conformer	shape	relative energy (kcal/mol)
1	C1-C2-C3-N4 -24°; N6-C7-N8-O9 2°; C1-C2-C11-C12 -73°; C2 on C11 equatorial; C15 on C14 equatorial; O16 on C17 equatorial	0.00
2	C1-C2-C3-N4 -52°; N6-C7-N8-O9 4°; C1-C2-C11-C12 179°; C2 on C11 equatorial; C15 on C14 equatorial; O16 on C17 equatorial	0.53
3	C1-C2-C3-N4 -41°; N6-C7-N8-O9 175°; C1-C2-C11-C12 64°; C2 on C11 equatorial; C15 on C14 equatorial; O16 on C17 equatorial	1.08

### C[C@H](c1[nH]nnc1[N+](=O)[O-])[C@H]1CC[C@@H]2CO[C@@H]2C1

conformer	shape	relative energy (kcal/mol)
1	C1-C2-C3-N4 -50°; N6-C7-N8-O9 -173°; C1-C2-C11-C12 -180°	0.00
2	C1-C2-C3-N4 -40°; N6-C7-N8-O9 -9°; C1-C2-C11-C12 69°	0.35
3	C1-C2-C3-N4 -43°; N6-C7-N8-O9 179°; C1-C2-C11-C12 68°	0.36
4	C1-C2-C3-N4 -51°; N6-C7-N8-O9 10°; C1-C2-C11-C12 179°	1.12
5	C1-C2-C3-N4 119°; N6-C7-N8-O9 -5°; C1-C2-C11-C12 -178°	1.29

### C[C@H](c1c(C(=O)O)nnnc1S(N)(=O)=O)[Si](C)(C)C

conformer	shape	relative energy (kcal/mol)
1	C1-C2-C3-C4 -56°; C3-C4-C5-O6 -8°; C4-C5-O7-H24 3°; N10-C11-S12-N13 -2°; C11-S12-N13-H25 66°; hydrogen bond O7-H···N8 1.93 Å	0.00
2	C1-C2-C3-C4 -45°; C3-C4-C5-O6 -60°; C4-C5-O7-H24 176°; N10-C11-S12-N13 -2°; C11-S12-N13-H25 64°	1.90
3	C1-C2-C3-C4 -63°; C3-C4-C5-O6 -4°; C4-C5-O7-H24 2°; N10-C11-S12-N13 116°; C11-S12-N13-H25 121°; hydrogen bond O7-H···N8 1.91 Å	5.19
4	C1-C2-C3-C4 -66°; C3-C4-C5-O6 -5°; C4-C5-O7-H24 1°; N10-C11-S12-N13 -116°; C11-S12-N13-H25 112°; hydrogen bond O7-H···N8 1.91 Å	5.60

### C[C@H](c1c(C(C)(C)C)csc1OC(F)(F)F)n1nnnc1O

conformer	shape	relative energy (kcal/mol)
1	C1-C2-C3-C4 109°; C3-C4-C5-C6 -57°; S10-C11-O12-C13 -60°; C11-O12-C13-F14 -55°; C1-C2-N17-N18 -159°	0.00
2	C1-C2-C3-C4 145°; C3-C4-C5-C6 58°; S10-C11-O12-C13 -66°; C11-O12-C13-F14 -172°; C1-C2-N17-N18 -81°	1.02
3	C1-C2-C3-C4 127°; C3-C4-C5-C6 -65°; S10-C11-O12-C13 48°; C11-O12-C13-F14 167°; C1-C2-N17-N18 80°	1.02